## Bond dissociation enthalpies (computed, gas phase, 298.15 K, ±0.5 kcal/mol)

### c1cnc2c(n1)CCNC1CNC21

bond	radicals formed	bond dissociation enthalpy (kcal/mol)
C-H	[c]1cnc2c(n1)C1NCC1NCC2 + [H]	108.3
C-H	[c]1cnc2c(n1)CCNC1CNC21 + [H]	108.1
N-H	c1cnc2c(n1)CCNC1C[N]C21 + [H]	98.7
N-H	c1cnc2c(n1)CC[N]C1CNC21 + [H]	96.4
C-H	c1cnc2c(n1)CCN[C]1CNC12 + [H]	95.4
C-H	[CH]1NC2c3nccnc3CCNC12 + [H]	93.5
C-H	[CH]1Cc2nccnc2C2NCC2N1 + [H]	92.8
C-H	[CH]1CNC2CNC2c2nccnc21 + [H]	91.6
C-H	c1cnc2c(n1)CCNC1CN[C]21 + [H]	81.5

### c1cnc2c(n1)CCO2

bond	radicals formed	bond dissociation enthalpy (kcal/mol)
C-H	[c]1cnc2c(n1)CCO2 + [H]	110.1
C-H	[c]1cnc2c(n1)OCC2 + [H]	108.9
C-H	[CH]1Cc2nccnc2O1 + [H]	95.4
C-H	[CH]1COc2nccnc21 + [H]	84.5

### c1cnc2c3c(ccc2c1)CC3

bond	radicals formed	bond dissociation enthalpy (kcal/mol)
C-H	[c]1cnc2c3c(ccc2c1)CC3 + [H]	113.3
C-H	[c]1cc2cccnc2c2c1CC2 + [H]	112.9
C-H	[c]1cc2c(c3ncccc13)CC2 + [H]	112.3
C-H	[c]1ccnc2c3c(ccc12)CC3 + [H]	112.0
C-H	[c]1ccc2ccc3c(c2n1)CC3 + [H]	106.1
C-H	[CH]1Cc2c1ccc1cccnc21 + [H]	92.5
C-H	[CH]1Cc2ccc3cccnc3c21 + [H]	91.3